**Bond lengths and angles of O=S(=O)(Nc1ccc2cnncc2c1)[C@@]12CNCC[C@H]1CCS2 (calculated, isolated molecules, atoms numbered as in the SMILES, hydrogens last)**

bond     length (Å)
O1=S2    1.426
S2=O3    1.431
S2-N4    1.652
N4-C5    1.417
C5:C6    1.416
C6:C7    1.372
C7:C8    1.411
C8:C9    1.419
C9:N10   1.308
N10:N11  1.368
N11:C12  1.307
C12:C13  1.421
C13:C14  1.408
S2-C15   1.829
C15-C16  1.547
C16-N17  1.451
N17-C18  1.459
C18-C19  1.534
C19-C20  1.519
C20-C21  1.520
C21-C22  1.538
C22-S23  1.839
C14:C5   1.377
C20-C15  1.539
C13:C8   1.401
S23-C15  1.808

angle      value (degrees)
O1-S2-O3   120.4
O1-S2-N4   104.5
O1-S2-C15  108.6
O3-S2-N4   107.0
O3-S2-C15  109.5
N4-S2-C15  105.8
S2-N4-C5   123.3
N4-C5-C6   119.8
N4-C5-C14  119.4
C6-C5-C14  120.7
C5-C6-C7   120.0
C6-C7-C8   120.1
C7-C8-C9   124.3
C7-C8-C13  119.6